**Computed isomers (gas phase, 298.15 K)**

**C6H6Cl2S2 (±0.8 kJ/mol)**

isomer: relative enthalpy (kJ/mol)
C#CC[C@]1(Cl)CSS[C@@H]1Cl: 1
C#CC[C@]1(Cl)CSS[C@H]1Cl: 0

**C3H8N2O2S (±1.5 kJ/mol)**

C[S@](=O)C[C@H](N)N=O: 335
CN(C[S@](C)=O)N=O: 334
NCCSC[N+](=O)[O-]: 326
COCNC(=S)NO: 227
CONC(=O)NSC: 209
NS(=O)(=O)C1CNC1: 163
CS(=O)(=O)/C=N/CN: 163
NS(=O)(=O)[C@H]1CCN1: 154
NCOC(=O)[C@H](N)S: 29
N[C@H](S)C(=O)NCO: 15
CSNC(=O)NCO: 12
N[C@H](O)C(=O)NCS: 0

**C11H17ClO3S (±3 kJ/mol)**

CO[C@H]1C[C@H]2[C@H](C(=O)O)C[C@H](Cl)CS[C@H]2C1: 51
CCO[C@]12C[C@H](Cl)CC[C@H]1C[C@H](C(=O)O)S2: 0

**C8H10N2OS (±2 kJ/mol)**

NCSC(=O)Cc1ccncc1: 31
CSc1cncc(NC(C)=O)c1: 0

**C10H18OSi (±2 kJ/mol)**

C#CC[C@H](CC=O)C[Si](C)(C)C: 146
C=C[C@H]1CC[C@@H]([Si](C)(C)C)C1=O: 0

**C15H19N3O3S2 (±1.4 kJ/mol)**

C=C[C@]12CCCS[C@]1(S(N)(=O)=O)c1c(ccn1C#CN(C)O)C2: 22
C=C[C@]12CCCS[C@@]1(S(N)(=O)=O)c1c(ccn1C#CN(C)O)C2: 0